Calculated geometry (isolated molecules, Å, at the energy minimum)

28
C9H15BrO3
H -2.064 -0.395 0.128
H -0.652 1.222 1.137
H -0.263 -3.469 -0.804
C 0.620 -1.049 0.198
H 1.643 -2.299 2.246
C -0.127 1.335 0.182
H 0.558 4.490 -1.148
O 0.958 3.251 1.014
C -1.043 -2.712 -0.758
H -1.745 -2.889 -1.570
C -1.522 -0.255 -0.816
C -0.443 -1.326 -0.873
C 0.348 2.774 0.083
H 1.651 0.576 -0.760
H 0.329 -1.856 3.357
H 1.467 -1.727 0.045
C 1.080 0.403 0.152
O -0.007 -1.345 1.436
H 1.726 0.630 0.999
O -1.010 1.056 -0.891
H -1.561 -2.804 0.195
C 0.907 -1.530 2.498
H -1.006 3.641 -1.309
Br 0.454 -1.212 -2.620
H 0.414 2.944 -2.043
C 0.069 3.523 -1.187
H -2.214 -0.372 -1.646
H 1.432 -0.607 2.753
SMILES: CO[C@@H]1C[C@@H](C(C)=O)OC[C@@]1(C)Br

28
C9H15BrO3
C 1.497 2.273 -0.913
Br 0.471 -2.388 -1.128
C 0.042 -1.467 0.553
C -0.462 -2.504 1.537
O 1.822 0.182 0.204
H -0.248 0.346 -1.580
O -2.152 -0.962 -0.238
C -0.991 -0.376 0.293
H 2.395 0.930 -2.308
H 1.104 -0.383 2.051
H 0.699 1.729 0.982
H -3.452 0.268 0.810
H -1.351 -2.991 1.149
H 3.504 1.610 -1.145
H 2.103 -1.562 1.171
H -3.173 0.736 -0.883
C -3.278 -0.110 -0.203
C 0.896 1.236 0.022
H -1.105 1.578 -0.637
C 2.648 1.848 -1.776
C -0.418 0.734 -0.575
H 2.893 2.645 -2.469
H -1.224 0.045 1.287
H -0.714 -2.016 2.481
H -4.131 -0.707 -0.513
C 1.321 -0.814 1.062
O 1.002 3.377 -0.956
H 0.302 -3.256 1.724
SMILES: CO[C@@H]1C[C@H](C(C)=O)OC[C@]1(C)Br